# Enthalpies of isomers, computed (gas phase, 298.15 K)

## C8H14N2 (±0.2 kcal/mol)

{"isomer": "CCC[C@H]1C[C@H](C#N)CN1", "enthalpy_above_the_lowest_of_these_kcal_per_mol": 0.0}
{"isomer": "CCC[C@H]1C[C@@H](C#N)CN1", "enthalpy_above_the_lowest_of_these_kcal_per_mol": 0.9}

## C13H16O (±0.6 kcal/mol)

{"isomer": "C#CC[C@H](CO)CCc1ccccc1", "enthalpy_above_the_lowest_of_these_kcal_per_mol": 31.8}
{"isomer": "COc1ccc([C@H]2CC=CCC2)cc1", "enthalpy_above_the_lowest_of_these_kcal_per_mol": 6.9}
{"isomer": "CCC(=O)/C=C/CCc1ccccc1", "enthalpy_above_the_lowest_of_these_kcal_per_mol": 0.0}

## C7H12N2 (±0.4 kcal/mol)

{"isomer": "CC1CCN(C#N)CC1", "enthalpy_above_the_lowest_of_these_kcal_per_mol": 5.8}
{"isomer": "C=CCC[C@H](C#N)CN", "enthalpy_above_the_lowest_of_these_kcal_per_mol": 17.0}
{"isomer": "Cc1c[nH]c(N(C)C)c1", "enthalpy_above_the_lowest_of_these_kcal_per_mol": 11.5}
{"isomer": "N#CC[C@H]1CCCCN1", "enthalpy_above_the_lowest_of_these_kcal_per_mol": 0.0}
{"isomer": "N#CC[C@H](N)CC1CC1", "enthalpy_above_the_lowest_of_these_kcal_per_mol": 20.6}
{"isomer": "CCc1cc(CC)[nH]n1", "enthalpy_above_the_lowest_of_these_kcal_per_mol": 2.8}
{"isomer": "C#CCCC(=N)N(C)C", "enthalpy_above_the_lowest_of_these_kcal_per_mol": 47.5}
{"isomer": "C=C(C)/C=C/C=N/CN", "enthalpy_above_the_lowest_of_these_kcal_per_mol": 28.0}

## C10H13NO2Si (±0.2 kcal/mol)

{"isomer": "Nc1ccc(C(=O)/C=C\\[C@H](O)[SiH3])cc1", "enthalpy_above_the_lowest_of_these_kcal_per_mol": 0.0}
{"isomer": "Nc1ccc(C(=O)/C=C/[C@H](O)[SiH3])cc1", "enthalpy_above_the_lowest_of_these_kcal_per_mol": 0.0}

## C10H9BrN4O3S (±0.3 kcal/mol)

{"isomer": "CS[C@H](NC#CCO)c1onc(Br)c1/C=N\\OC#N", "enthalpy_above_the_lowest_of_these_kcal_per_mol": 0.9}
{"isomer": "CS[C@H](NC#CCO)c1onc(Br)c1/C=N/OC#N", "enthalpy_above_the_lowest_of_these_kcal_per_mol": 0.0}

## C10H8N2O4S (±0.7 kcal/mol)

{"isomer": "C[S@](=O)c1cc(-c2ccc([N+](=O)[O-])cc2)on1", "enthalpy_above_the_lowest_of_these_kcal_per_mol": 114.9}
{"isomer": "CS(=O)(=O)c1ccc2ccc([N+](=O)[O-])nc2c1", "enthalpy_above_the_lowest_of_these_kcal_per_mol": 69.4}
{"isomer": "O=C1NC(=O)[C@H](c2ccc([N+](=O)[O-])cc2)[C@H]1S", "enthalpy_above_the_lowest_of_these_kcal_per_mol": 41.8}
{"isomer": "CS(=O)(=O)c1ccc2ncncc2c1C(=O)O", "enthalpy_above_the_lowest_of_these_kcal_per_mol": 0.0}
{"isomer": "O=C[C@]1(S(=O)(=O)c2ccc3cc[nH]c3n2)CO1", "enthalpy_above_the_lowest_of_these_kcal_per_mol": 49.4}
{"isomer": "CS(=O)(=O)c1ccc2ccc([N+](=O)[O-])cc2n1", "enthalpy_above_the_lowest_of_these_kcal_per_mol": 68.7}

## C6H13NO2 (±0.19 kcal/mol)

{"isomer": "CC[C@](N)(O)C[C@@H]1CO1", "enthalpy_above_the_lowest_of_these_kcal_per_mol": 0.0}
{"isomer": "CC[C@](N)(O)C[C@H]1CO1", "enthalpy_above_the_lowest_of_these_kcal_per_mol": 0.0}

## C12H13NO2 (±0.7 kcal/mol)

{"isomer": "C#CCCOC(=O)Cc1ccc(N)cc1", "enthalpy_above_the_lowest_of_these_kcal_per_mol": 38.9}
{"isomer": "CC(C)OC(=O)Cc1ccc(C#N)cc1", "enthalpy_above_the_lowest_of_these_kcal_per_mol": 0.0}
{"isomer": "N#CCCOC(=O)CCc1ccccc1", "enthalpy_above_the_lowest_of_these_kcal_per_mol": 4.9}